# Calculated electron affinities of radicals (gas phase, 298.15 K, ±0.5 kcal/mol)

| radical | anion | electron affinity (kcal/mol) |
| --- | --- | --- |
| C=CCCC[CH]C(C)=O | C=CCCC[CH-]C(C)=O | 41.5 |
| [CH2]C(=O)CCCCC=C | C=CCCCCC([CH2-])=O | 45.4 |